**Electron affinities of radicals (computed, gas phase, 298.15 K, ±0.02 eV)**

{"radical": "C[N]c1ncccc1F", "anion": "C[N-]c1ncccc1F", "electron_affinity_ev": 2.094}
{"radical": "[O]C1CCC(Cl)CC1", "anion": "[O-]C1CCC(Cl)CC1", "electron_affinity_ev": 2.252}